# Reaction thermochemistry (computed, isolated molecules, 298.15 K, from a machine-learned potential, ±3 kJ/mol)

reaction: type; heat of reaction (kJ/mol); ΔG (kJ/mol)
- CCC(=O)OCC(C)=O + O → CCC(=O)OCC(C)(O)O: hydration of the carbonyl group; -31.7; 19.6
- CCC(=O)OCC(C)=O + ClCl → CCC(=O)OC(Cl)C(C)=O + Cl: chlorination of a saturated carbon; -113.4; -112.7
- CCC(=O)OCC(C)=O + C → CC + CCC(=O)OCC=O: exchange of groups with methane; 44.6; 42.2
- CCC(=O)OCC(C)=O + ClCl → CC(=O)COC(=O)C(C)Cl + Cl: chlorination of a saturated carbon; -110.3; -106.8
- CCC(=O)OCC(C)=O + CO → CCC(=O)OCC(C)(O)OC: addition of methanol to the carbonyl group; -43.6; 14.9
- CCC(=O)OCC(C)=O + CN → CCC(=O)OCC(C)=NC + O: imine formation with methylamine; -1.8; 2.0
- CCC(=O)OCC(C)=O + C#N → CCC(=O)OCC(C)(O)C#N: addition of hydrogen cyanide to the carbonyl group; -49.4; -1.6
- CCC(=O)OCC(C)=O + C → CC + CC(=O)COC(C)=O: exchange of groups with methane; 11.9; 6.3
- OC1CC(C2CC2)CO1 + ClCl → OC1OCC(C2CC2)C1Cl + Cl: chlorination of a saturated carbon; -120.8; -117.5
- OC1CC(C2CC2)CO1 + [H][H] → CCCC1COC(O)C1: opening of the three-membered ring with hydrogen; -150.3; -118.0
- OC1CC(C2CC2)CO1 → C1=CC(C2CC2)CO1 + O: loss of water; 66.2; 18.9
- OC1CC(C2CC2)CO1 + ClCl → OC1CC(C2CC2Cl)CO1 + Cl: chlorination of a saturated carbon; -117.7; -116.4
- OC1CC(C2CC2)CO1 → O=C1CC(C2CC2)CO1 + [H][H]: loss of hydrogen from the alcohol; 15.2; -20.2
- OC1CC(C2CC2)CO1 + [H][H] → CC(C)C1COC(O)C1: opening of the three-membered ring with hydrogen; -157.5; -123.4